## Effects of one substituent, computed (gas phase, 298.15 K, ±3 kJ/mol)

### Hydration of the carbonyl group with O

| substituent | molecule | product | reaction enthalpy (kJ/mol) |
| --- | --- | --- | --- |
| acetoxy | CC(=O)OC(CC=O)COc1ccccc1 | CC(=O)OC(COc1ccccc1)CC(O)O | -32 |
| H | O=CCCCOc1ccccc1 | OC(O)CCCOc1ccccc1 | -28 |
| chloromethyl | O=CCC(CCl)COc1ccccc1 | OC(O)CC(CCl)COc1ccccc1 | -27 |
| methylsulfonyl | CS(=O)(=O)C(CC=O)COc1ccccc1 | CS(=O)(=O)C(COc1ccccc1)CC(O)O | -27 |
| fluoromethyl | O=CCC(CF)COc1ccccc1 | OC(O)CC(CF)COc1ccccc1 | -26 |
| 2-hydroxyethyl | O=CCC(CCO)COc1ccccc1 | OCCC(COc1ccccc1)CC(O)O | -19 |

### Proton affinity

| substituent | molecule | product | proton affinity (kJ/mol) |
| --- | --- | --- | --- |
| chloro | OB(O)c1nccc(Cl)n1 | OB(O)c1nc(Cl)cc[nH+]1 | 908 |
| H | OB(O)c1ncccn1 | OB(O)c1nccc[nH+]1 | 919 |
| ethyl | CCc1ccnc(B(O)O)n1 | CCc1cc[nH+]c(B(O)O)n1 | 940 |
| 4-chlorophenyl | OB(O)c1nccc(-c2ccc(Cl)cc2)n1 | OB(O)c1nc(-c2ccc(Cl)cc2)cc[nH+]1 | 944 |
| isopropenyl | C=C(C)c1ccnc(B(O)O)n1 | C=C(C)c1cc[nH+]c(B(O)O)n1 | 946 |
| benzyl | OB(O)c1nccc(Cc2ccccc2)n1 | OB(O)c1nc(Cc2ccccc2)cc[nH+]1 | 947 |